**Conformers of CC[C@](N)(C#N)CC(F)F (computed, gas phase, atoms numbered as in the SMILES, hydrogens last, ±0.4 kJ/mol)**

conformer: shape, relative energy (kJ/mol)
1: C1-C2-C3-N4 59°; C2-C3-N4-H16 -66°; C2-C3-C7-C8 167°; C3-C7-C8-F9 64°, 0.0
2: C1-C2-C3-N4 175°; C2-C3-N4-H16 -63°; C2-C3-C7-C8 169°; C3-C7-C8-F9 63°, 1.6
3: C1-C2-C3-N4 -178°; C2-C3-N4-H16 -47°; C2-C3-C7-C8 -160°; C3-C7-C8-F9 -173°, 7.6
4: C1-C2-C3-N4 64°; C2-C3-N4-H16 -167°; C2-C3-C7-C8 -163°; C3-C7-C8-F9 -55°, 8.1
5: C1-C2-C3-N4 177°; C2-C3-N4-H16 177°; C2-C3-C7-C8 -73°; C3-C7-C8-F9 -89°, 10.4